## Isomers (computed, isolated molecules, 298.15 K)

### C17H18FN5 (±0.3 kcal/mol)

isomer: relative enthalpy (kcal/mol)
- C[C@H](N[C@@H]1CC[C@@H](F)N1)c1ccc2cc3cnncc3nc2c1: 1.8
- C[C@H](N[C@H]1CC[C@@H](F)N1)c1ccc2cc3cnncc3nc2c1: 0.8
- C[C@H](N[C@@H]1CC[C@H](F)N1)c1ccc2cc3cnncc3nc2c1: 0.1
- C[C@H](N[C@H]1CC[C@H](F)N1)c1ccc2cc3cnncc3nc2c1: 0.0

### C11H20O2 (±0.6 kcal/mol)

- CO[C@H]1C[C@H](C(C)(C)C)CCC1=O: 10.2
- CO[C@H]1CCC(=O)[C@H](C(C)(C)C)C1: 8.3
- CC(C)(C)[C@H](CC1CCC1)C(=O)O: 2.9
- CC(=O)[C@H]1CCC[C@@H](C(C)(C)C)O1: 1.4
- CC(C)(C)[C@H]1C[C@@H](CO)CCC1=O: 0.8
- CC(C)(C)[C@H]1CC[C@H](CCO)C1=O: 0.0

### C7H8ClF3O2 (±0.2 kcal/mol)

- C=C(CCl)CO/C=C/OC(F)(F)F: 0.2
- C=C(CCl)CO/C=C\OC(F)(F)F: 0.0

### C8H12O2 (±0.2 kcal/mol)

- CCCC(=O)/C=C\[C@H]1CO1: 1.0
- CCCC(=O)/C=C/[C@H]1CO1: 0.0

### C5H7BF2N4O3 (±0.7 kcal/mol)

- Nc1nnc(NO)c(C(F)F)c1B(O)O: 54.0
- OCN(Nc1nc(F)cc(F)n1)B(O)O: 0.0

### C12H18O2 (±0.6 kcal/mol)

- CCC(Cc1ccccc1)(OC)OC: 15.7
- CCC[C@H](O)[C@@H](O)Cc1ccccc1: 0.0

### C6H11Cl (±0.17 kcal/mol)

- CC(C)(C)/C=C\Cl: 2.1
- CC(C)(C)/C=C/Cl: 0.0

### C13H14O4 (±0.3 kcal/mol)

- CC(=O)O[C@H]1C[C@@H](Cc2ccccc2)C(=O)O1: 0.3
- CC(=O)O[C@H]1C[C@H](Cc2ccccc2)C(=O)O1: 0.0